**Geometry and vibrations of O=C(N[C@@H]1CC[C@H]2OCCC[C@H]2C1)N1CCCC1, C14H24N2O2 (calculated, gas phase, Å, at the energy minimum)**

Vibrational wavenumbers, cm⁻¹: 20, 40, 45, 73, 101, 110, 149, 168, 172, 198, 224, 261, 284, 297, 328, 365, 386, 415, 422, 455, 489, 504, 562, 569, 591, 606, 657, 731, 775, 778, 830, 860, 867, 884, 890, 893, 902, 921, 928, 933, 941, 981, 990, 1013, 1034, 1038, 1047, 1057, 1087, 1096, 1114, 1132, 1142, 1154, 1163, 1184, 1194, 1201, 1208, 1218, 1236, 1246, 1257, 1263, 1277, 1292, 1303, 1310, 1324, 1328, 1342, 1354, 1356, 1365, 1375, 1377, 1379, 1386, 1390, 1395, 1398, 1415, 1422, 1423, 1485, 1491, 1493, 1496, 1503, 1504, 1506, 1509, 1529, 1533, 1548, 1729, 2961, 2972, 2995, 3008, 3016, 3026, 3029, 3041, 3043, 3052, 3055, 3058, 3058, 3069, 3073, 3081, 3091, 3103, 3104, 3113, 3114, 3119, 3127, 3617
Zero-point energy: 994 kJ/mol
Entropy at 298.15 K (vibrations below 60 cm^-1 counted as 60): 544.9 J/(mol K)
Rotational constants (GHz): 1.075, 0.176, 0.168

42
C14H24N2O2
O 0.18 -2.44 0.93
C 0.63 -2.02 -0.12
N 0.13 -0.91 -0.76
C -1.14 -0.36 -0.29
C -1.74 0.49 -1.43
C -2.72 1.51 -0.87
C -2.04 2.51 0.07
O -2.99 2.77 1.09
C -2.52 3.68 2.07
C -1.32 3.10 2.80
C -0.22 2.80 1.79
C -0.73 1.94 0.63
C -0.95 0.48 0.98
N 1.69 -2.62 -0.74
C 2.35 -3.77 -0.13
C 3.32 -4.21 -1.21
C 3.72 -2.88 -1.87
C 2.41 -2.10 -1.90
H 0.30 -0.84 -1.75
H -1.82 -1.18 -0.07
H -2.22 -0.16 -2.16
H -0.93 1.01 -1.95
H -3.23 2.03 -1.68
H -3.49 0.99 -0.29
H -1.83 3.45 -0.45
H -2.24 4.63 1.59
H -3.35 3.86 2.74
H -1.63 2.19 3.32
H -0.97 3.80 3.56
H 0.63 2.31 2.26
H 0.14 3.75 1.39
H 0.02 1.99 -0.16
H -0.11 0.06 1.55
H -1.84 0.38 1.61
H 1.61 -4.52 0.14
H 2.87 -3.47 0.79
H 2.81 -4.84 -1.94
H 4.17 -4.76 -0.81
H 4.45 -2.36 -1.24
H 4.16 -3.00 -2.86
H 1.86 -2.29 -2.82
H 2.57 -1.02 -1.80